# Calculated proton affinities of C=C(C)COO (isolated molecules, 298.15 K, from a machine-learned potential, ±0.018 eV)

ion formed: atom, proton affinity (eV)
C=C(C)C[OH+]O: O, 7.879
C=C(C)CO[OH2+]: O, 7.740